Bonds broken and formed, calculated (isolated molecules, 298.15 K, bond dissociation enthalpies in kJ/mol, from a machine-learned potential, ±2 kJ/mol):

COCNC(=O)OCOC + [H][H] -> COC + COCNC(=O)O: ΔH -48.9 kJ/mol
  broken: C-O in COCNC(=O)OCOC 379.6, H-H in [H][H] 435.4
  formed: C-H in COC 402.0, O-H in COCNC(=O)O 461.9

COCNC(=O)OCOC(C)=O + Br -> CC(=O)Br + COCNC(=O)OCO: ΔH 28.4 kJ/mol
  broken: C-O in COCNC(=O)OCOC(C)=O 403.7, Br-H in Br 364.7
  formed: C-Br in CC(=O)Br 290.0, O-H in COCNC(=O)OCO 450.0

COCNC(=O)OCS + OO -> COCNC(=O)O + OOCS: ΔH -19.8 kJ/mol
  broken: C-O in COCNC(=O)OCS 416.0, O-O in OO 209.5
  formed: C-O in COCNC(=O)O 458.1, O-O in OOCS 187.2

COCNC(=O)OCc1ccccc1 + [H][H] -> COCNC(=O)O + Cc1ccccc1: ΔH -77.6 kJ/mol
  broken: O-C in COCNC(=O)OCc1ccccc1 323.6, H-H in [H][H] 435.4
  formed: O-H in COCNC(=O)O 461.9, C-H in Cc1ccccc1 374.7

COCOC(=O)NCC(C)C + Cl -> COCCl + CC(C)CNC(=O)O: ΔH -2.0 kJ/mol
  broken: C-O in COCOC(=O)NCC(C)C 375.7, Cl-H in Cl 431.1
  formed: C-Cl in COCCl 349.0, O-H in CC(C)CNC(=O)O 459.8

COCOC(=O)NCCN + [H][H] -> COCO + NCCNC=O: ΔH 0.8 kJ/mol
  broken: O-C in COCOC(=O)NCCN 398.8, H-H in [H][H] 435.4
  formed: O-H in COCO 439.5, C-H in NCCNC=O 393.9